Computed electron affinities of radicals (isolated molecules, 298.15 K, ±2 kJ/mol):

| radical | anion | electron affinity (kJ/mol) |
| --- | --- | --- |
| C#CCNC(=O)[CH]C=C | C#CCNC(=O)[CH-]C=C | 157.7 |
| [O]N=Cc1cn[nH]n1 | [O-]N=Cc1cn[nH]n1 | 191.0 |
| [O]N=Cc1cccc(CO)c1 | [O-]N=Cc1cccc(CO)c1 | 193.5 |
| O=C([CH]S)OCC(F)(F)F | O=C([CH-]S)OCC(F)(F)F | 201.1 |
| [O]Cc1cccc(C=NO)c1 | [O-]Cc1cccc(C=NO)c1 | 224.1 |
| O=C(C[S])OCC(F)(F)F | O=C(C[S-])OCC(F)(F)F | 260.6 |
| C#CC[N]C(=O)CC=C | C#CC[N-]C(=O)CC=C | 296.4 |
| [C]#CCNC(=O)CC=C | [C-]#CCNC(=O)CC=C | 325.3 |
| ON=CC1=N[N]N=C1 | ON=Cc1cn[n-]n1 | 374.5 |